Tautomeric equilibria (computed, isolated molecules, 298.15 K, machine-learned potential, ±0.4 kcal/mol)

tautomer A: tautomer B | ΔH (A to B) (kcal/mol) | ΔG (A to B) (kcal/mol) | B at equilibrium (%)
COCN=CC=CN: COCNC=CC=N | 0.0 | 0.2 | 44
COCN=CC=CN: COCN=CCC=N | 9.5 | 8.7 | <1
CS(=O)(=O)N=CC=C[N+](=O)[O-]: CS(=O)(=O)N=CC=C=[N+]([O-])O | 35.9 | 35.7 | <1
CSN=CC=C[N+](=O)[O-]: CSN=CC=C=[N+]([O-])O | 38.5 | 37.7 | <1
C[Si](C)(C)N=CC=CS: C[Si](C)(C)NC=CC=S | -9.7 | -9.7 | >99
C[Si](C)(C)N=CC=CS: C[Si](C)(C)N=CCC=S | 7.6 | 6.8 | <1